## Calculated acidities (gas phase, 298.15 K, ±0.5 kcal/mol)

### CC(=O)SCBr

| ion formed | atom | deprotonation enthalpy (kcal/mol) |
| --- | --- | --- |
| [CH2-]C(=O)SCBr | C | 351.4 |

### CC(=O)SCC(C)(C)C

| ion formed | atom | deprotonation enthalpy (kcal/mol) |
| --- | --- | --- |
| [CH2-]C(=O)SCC(C)(C)C | C | 360.0 |

### CC(=O)SCC(F)(F)F

| ion formed | atom | deprotonation enthalpy (kcal/mol) |
| --- | --- | --- |
| [CH2-]C(=O)SCC(F)(F)F | C | 352.2 |

### CC(=O)SCC(F)F

| ion formed | atom | deprotonation enthalpy (kcal/mol) |
| --- | --- | --- |
| [CH2-]C(=O)SCC(F)F | C | 353.3 |